Molecules relaxed and distorted: computed positions (Å); atoms in the order of the SMILES, hydrogens last

**Cc1ccc([C@H]2NC(=O)[C@H]2C=O)cc1**

Relaxed:
C1: at (-0.98, 3.24, -2.09)
C2: at (-0.77, 2.05, -1.20)
C3: at (-0.87, 0.75, -1.70)
C4: at (-0.69, -0.36, -0.88)
C5: at (-0.40, -0.19, 0.47)
C6: at (-0.16, -1.35, 1.39)
N7: at (-0.52, -2.67, 0.88)
C8: at (0.71, -3.24, 1.08)
O9: at (1.12, -4.36, 0.95)
C10: at (1.31, -1.89, 1.54)
C11: at (2.33, -1.32, 0.61)
O12: at (3.43, -0.97, 0.97)
C13: at (-0.31, 1.11, 0.98)
C14: at (-0.49, 2.21, 0.16)
H15: at (-1.08, 2.95, -3.13)
H16: at (-0.13, 3.93, -2.01)
H17: at (-1.87, 3.79, -1.80)
H18: at (-1.10, 0.60, -2.75)
H19: at (-0.76, -1.35, -1.29)
H20: at (-0.58, -1.15, 2.37)
H21: at (-1.42, -3.10, 0.73)
H22: at (1.69, -1.91, 2.56)
H23: at (2.03, -1.23, -0.45)
H24: at (-0.09, 1.26, 2.03)
H25: at (-0.41, 3.21, 0.57)

4.04 eV higher:
C1: at (-1.00, 3.26, -2.07)
C2: at (-0.71, 2.08, -1.16)
C3: at (-0.87, 0.74, -1.75)
C4: at (-0.58, -0.29, -0.90)
C5: at (-0.43, -0.21, 0.49)
C6: at (-0.19, -1.26, 1.39)
N7: at (-0.57, -2.70, 0.79)
C8: at (0.78, -3.31, 1.14)
O9: at (1.21, -4.42, 1.08)
C10: at (1.29, -1.89, 1.51)
C11: at (2.27, -1.16, 0.48)
O12: at (3.41, -0.84, 0.96)
C13: at (-0.37, 1.07, 1.01)
C14: at (-0.53, 2.15, 0.13)
H15: at (-1.01, 2.98, -3.21)
H16: at (-0.02, 3.92, -1.90)
H17: at (-1.84, 3.77, -1.91)
H18: at (-1.29, 0.66, -2.68)
H19: at (-0.70, -1.57, -1.33)
H20: at (-0.58, -1.22, 2.35)
H21: at (-1.52, -3.08, 0.59)
H22: at (1.74, -1.90, 2.56)
H23: at (2.00, -1.23, -0.46)
H24: at (-0.14, 1.28, 1.92)
H25: at (-0.57, 3.20, 0.45)

**COC/C=C\[C@H]1C[C@@H]1CF**

Relaxed:
C1: at (1.90, 0.87, -1.16)
O2: at (1.10, 1.85, -0.53)
C3: at (-0.01, 2.22, -1.32)
C4: at (-1.08, 1.16, -1.48)
C5: at (-1.38, 0.16, -0.65)
C6: at (-0.73, -0.17, 0.63)
C7: at (-1.53, -0.90, 1.68)
C8: at (-0.45, -1.63, 0.93)
C9: at (0.80, -1.98, 1.66)
F10: at (1.88, -2.00, 0.79)
H11: at (2.26, 1.24, -2.13)
H12: at (2.75, 0.69, -0.51)
H13: at (1.36, -0.06, -1.31)
H14: at (-0.44, 3.10, -0.85)
H15: at (0.33, 2.52, -2.32)
H16: at (-1.68, 1.26, -2.38)
H17: at (-2.19, -0.50, -0.94)
H18: at (0.01, 0.53, 0.99)
H19: at (-2.55, -1.15, 1.44)
H20: at (-1.35, -0.65, 2.71)
H21: at (-0.77, -2.34, 0.18)
H22: at (1.02, -1.24, 2.43)
H23: at (0.74, -2.97, 2.12)

0.30 eV higher:
C1: at (1.90, 0.87, -1.16)
O2: at (1.10, 1.85, -0.53)
C3: at (-0.01, 2.22, -1.32)
C4: at (-1.08, 1.16, -1.48)
C5: at (-1.38, 0.16, -0.65)
C6: at (-0.73, -0.17, 0.63)
C7: at (-1.53, -0.90, 1.68)
C8: at (-0.45, -1.63, 0.93)
C9: at (0.80, -1.88, 1.62)
F10: at (1.88, -2.00, 0.79)
H11: at (2.26, 1.24, -2.13)
H12: at (2.75, 0.69, -0.51)
H13: at (1.36, -0.06, -1.31)
H14: at (-0.44, 3.10, -0.85)
H15: at (0.33, 2.52, -2.32)
H16: at (-1.68, 1.26, -2.38)
H17: at (-2.19, -0.50, -0.94)
H18: at (0.01, 0.53, 0.99)
H19: at (-2.55, -1.15, 1.44)
H20: at (-1.35, -0.65, 2.71)
H21: at (-0.77, -2.34, 0.18)
H22: at (1.02, -1.24, 2.43)
H23: at (0.74, -2.97, 2.12)